Calculated reaction energies (isolated molecules, 298.15 K, ±0.5 kcal/mol):

reaction: type | ΔH (kcal/mol)
CC12CNCCC1C2 + [H][H] (hydrogen) ⇌ CC1CCNCC1C: opening of the three-membered ring with hydrogen | -37.4
CC12CNCCC1C2 + ClCl (chlorine) ⇌ CC12CNCCC1C2Cl + Cl (hydrogen chloride): chlorination of a saturated carbon | -28.1
Fc1ncon1 + O[N+](=O)[O-] (nitric acid) ⇌ O=[N+]([O-])c1nc(F)no1 + O (water): nitration of the aromatic ring with nitric acid | -13.7
Fc1ncon1 + ClCl (chlorine) ⇌ Fc1noc(Cl)n1 + Cl (hydrogen chloride): chlorination of the aromatic ring | -24.9
O=[N+]([O-])CC=S + C (methane) ⇌ C=S + CC[N+](=O)[O-]: exchange of groups with methane | 3.1
O=[N+]([O-])CC=S + C (methane) ⇌ CC=S + C[N+](=O)[O-] (nitromethane): exchange of groups with methane | -0.6
O=CC1CCC1CO + OO (hydrogen peroxide) ⇌ O=C(O)C1CCC1CO + O (water): oxidation of the C(=O)-H group with hydrogen peroxide | -89.1
O=CC1CCC1CO + NO (hydroxylamine) ⇌ OCC1CCC1C=NO + O (water): oxime formation | -13.6
BrC1CCCNC1 + N (ammonia) ⇌ NC1CCCNC1 + Br (hydrogen bromide): exchange of bromine for amino | 5.6
BrC1CCCNC1 + Cl (hydrogen chloride) ⇌ ClC1CCCNC1 + Br (hydrogen bromide): exchange of bromine for chlorine | 1.7
CCC(C)CBr + Cl (hydrogen chloride) ⇌ CCC(C)CCl + Br (hydrogen bromide): exchange of bromine for chlorine | 2.3
CCC(C)CBr ⇌ C=C(C)CC + Br (hydrogen bromide): loss of hydrogen bromide | 15.2
C=CC=CCC(C)=O + [H][H] (hydrogen) ⇌ C=CC=CCC(C)O: hydrogenation of the C=O bond | -15.6
C=CC=CCC(C)=O + C=CC=C (1,3-butadiene) ⇌ CC(=O)CC=CC1CC=CCC1: Diels-Alder reaction with 1,3-butadiene | -35.8
OCC1CSCC1O + ClCl (chlorine) ⇌ OCC1CSCC1(O)Cl + Cl (hydrogen chloride): chlorination of a saturated carbon | -34.0
OCC1CSCC1O ⇌ O=C1CSCC1CO + [H][H] (hydrogen): loss of hydrogen from the alcohol | 15.6